## Proton affinity by substituent (computed, isolated molecules, 298.15 K, ±0.02 eV)

substituent: molecule, product, proton affinity (eV)
- trifluoromethyl: NCNC(=O)OCC(F)(F)F, NCNC(=[OH+])OCC(F)(F)F, 9.132
- cyclopropyl: NCNC(=O)OCC1CC1, NCNC(=[OH+])OCC1CC1, 9.524
- ethynyl: C#CCOC(=O)NCN, C#CCOC(=[OH+])NCN, 9.386
- amino: NCNC(=O)OCN, NCNC(=[OH+])OCN, 9.598
- benzyl: NCNC(=O)OCCc1ccccc1, NCNC(=[OH+])OCCc1ccccc1, 9.552

- carbamoyl: C=Cc1nccc(C(N)=O)n1, C=Cc1nc(C(N)=O)cc[nH+]1, 9.325
- fluoro: C=Cc1nccc(F)n1, C=Cc1nc(F)cc[nH+]1, 9.292
- dihydroxyboryl: C=Cc1nccc(B(O)O)n1, C=Cc1nc(B(O)O)cc[nH+]1, 9.483
- cyano: C=Cc1nccc(C#N)n1, C=Cc1nc(C#N)cc[nH+]1, 9.002
- acetamido: C=Cc1nccc(NC(C)=O)n1, C=Cc1nc(NC(C)=O)cc[nH+]1, 9.821

- 4-methoxyphenyl: COc1ccc(C(=O)C(=O)N(C)C)cc1, COc1ccc(C(=O)C(=[OH+])N(C)C)cc1, 9.466
- bromo: CN(C)C(=O)C(=O)Br, CN(C)C(=[OH+])C(=O)Br, 8.731
- 4-(trifluoromethyl)phenyl: CN(C)C(=O)C(=O)c1ccc(C(F)(F)F)cc1, CN(C)C(=[OH+])C(=O)c1ccc(C(F)(F)F)cc1, 9.092
- H: CN(C)C(=O)C=O, CN(C)C(=[OH+])C=O, 9.099
- chloromethyl: CN(C)C(=O)C(=O)CCl, CN(C)C(=[OH+])C(=O)CCl, 8.989